Enthalpies of isomers, calculated (isolated molecules, 298.15 K, machine-learned potential, ±0.2 kcal/mol)

C5H11BO2

isomer	enthalpy above the lowest of these (kcal/mol)
CC/C=C/CB(O)O	0.0
CC/C=C\CB(O)O	0.5

C8H10BrNO2

isomer	enthalpy above the lowest of these (kcal/mol)
CO/C(Cc1ccco1)=N/CBr	0.0
CO/C(Cc1ccco1)=N\CBr	4.1